## Bond dissociation enthalpies of NC(=O)c1ccc(C(=O)O)c(Br)c1, calculated (isolated molecules, 298.15 K, machine-learned potential, ±2 kJ/mol)

| bond | radicals formed | bond dissociation enthalpy (kJ/mol) |
| --- | --- | --- |
| C-H | NC(=O)c1c[c]c(C(=O)O)c(Br)c1 + hydrogen atom, [H] | 474.9 |
| C-H | NC(=O)c1[c]cc(C(=O)O)c(Br)c1 + hydrogen atom, [H] | 469.2 |
| C-H | NC(=O)c1[c]c(Br)c(C(=O)O)cc1 + hydrogen atom, [H] | 468.9 |
| N-H | [NH]C(=O)c1ccc(C(=O)O)c(Br)c1 + hydrogen atom, [H] | 465.1 |
| O-H | NC(=O)c1ccc(C([O])=O)c(Br)c1 + hydrogen atom, [H] | 450.2 |
| C-O | NC(=O)c1ccc([C]=O)c(Br)c1 + hydroxyl radical, [OH] | 445.7 |
| C-C | NC(=O)c1cc[c]c(Br)c1 + O=[C]O | 428.1 |
| C-C | N[C]=O + O=C(O)c1cc[c]cc1Br | 418.5 |
| C-N | amino radical, [NH2] + O=[C]c1ccc(C(=O)O)c(Br)c1 | 415.2 |
| C-Br | NC(=O)c1c[c]c(C(=O)O)cc1 + bromine atom, [Br] | 324.3 |